# Computed isomers of C11H18F2N2O3 (isolated molecules, 298.15 K, ±1.2 kJ/mol)

isomer	relative enthalpy (kJ/mol)
CCO[C@H]1[C@H]2CN(C(N)=O)CC[C@@H]2O[C@@H]1C(F)F	0
CCO[C@H]1[C@H]2CN(C(N)=O)CC[C@H]2O[C@H]1C(F)F	5
CCO[C@H]1[C@H]2CN(C(N)=O)CC[C@@H]2O[C@H]1C(F)F	7
CCO[C@H]1[C@@H]2CN(C(N)=O)CC[C@H]2O[C@H]1C(F)F	10